Conformers (computed, isolated molecules, atoms numbered as in the SMILES, hydrogens last, from a machine-learned potential, ±0.4 kJ/mol)

O=[N+]([O-])[C@@]1(CO)COC[C@@H]1Sc1cnccn1

| conformer | shape | relative energy (kJ/mol) |
| --- | --- | --- |
| 1 | O1-N2-C4-C5 175°; N2-C4-C5-O6 66°; C4-C5-O6-H20 -71°; C9-C10-S11-C12 167°; C10-S11-C12-C13 -171°; hydrogen bond O6-H···O3 2.11 Å | 0.00 |
| 2 | O1-N2-C4-C5 -10°; N2-C4-C5-O6 177°; C4-C5-O6-H20 82°; C9-C10-S11-C12 166°; C10-S11-C12-C13 -169° | 4.62 |
| 3 | O1-N2-C4-C5 122°; N2-C4-C5-O6 -65°; C4-C5-O6-H20 -74°; C9-C10-S11-C12 72°; C10-S11-C12-C13 180° | 14.21 |
| 4 | O1-N2-C4-C5 -78°; N2-C4-C5-O6 172°; C4-C5-O6-H20 78°; C9-C10-S11-C12 -23°; C10-S11-C12-C13 126°; hydrogen bond O6-H···N17 1.84 Å | 14.26 |
| 5 | O1-N2-C4-C5 137°; N2-C4-C5-O6 74°; C4-C5-O6-H20 -60°; C9-C10-S11-C12 68°; C10-S11-C12-C13 -180°; hydrogen bond O6-H···O3 2.03 Å | 14.79 |

O=[N+]([O-])[C@@]1(CO)COC[C@H]1Sc1cnccn1

| conformer | shape | relative energy (kJ/mol) |
| --- | --- | --- |
| 1 | O1-N2-C4-C5 145°; N2-C4-C5-O6 -176°; C4-C5-O6-H20 79°; C9-C10-S11-C12 -136°; C10-S11-C12-C13 165°; hydrogen bond O6-H···N17 1.94 Å | 0.00 |
| 2 | O1-N2-C4-C5 -176°; N2-C4-C5-O6 65°; C4-C5-O6-H20 -76°; C9-C10-S11-C12 -141°; C10-S11-C12-C13 175°; hydrogen bond O6-H···O3 2.21 Å | 2.95 |
| 3 | O1-N2-C4-C5 3°; N2-C4-C5-O6 -69°; C4-C5-O6-H20 70°; C9-C10-S11-C12 -125°; C10-S11-C12-C13 -166°; hydrogen bond O6-H···O1 2.19 Å | 6.36 |
| 4 | O1-N2-C4-C5 143°; N2-C4-C5-O6 -63°; C4-C5-O6-H20 -76°; C9-C10-S11-C12 -131°; C10-S11-C12-C13 149°; hydrogen bond O6-H···N17 1.95 Å | 12.33 |
| 5 | O1-N2-C4-C5 -161°; N2-C4-C5-O6 -75°; C4-C5-O6-H20 63°; C9-C10-S11-C12 -166°; C10-S11-C12-C13 -179°; hydrogen bond O6-H···O3 2.15 Å | 15.71 |

O=[N+]([O-])[C@@]1(F)[C@@H](NO)CNC[C@@H]1Nc1ncn[nH]1

| conformer | shape | relative energy (kJ/mol) |
| --- | --- | --- |
| 1 | O1-N2-C4-F5 150°; C4-C6-N7-O8 75°; C6-N7-O8-H21 -128°; C11-C12-N13-C14 105°; C12-N13-C14-N15 -129°; N2 on C4 equatorial; F5 on C4 axial; N7 on C6 axial; N13 on C12 equatorial; hydrogen bond N18-H···O1 2.18 Å | 0.00 |
| 2 | O1-N2-C4-F5 27°; C4-C6-N7-O8 -169°; C6-N7-O8-H21 -130°; C11-C12-N13-C14 147°; C12-N13-C14-N15 -17°; N2 on C4 equatorial; F5 on C4 axial; N7 on C6 axial; N13 on C12 equatorial; hydrogen bond N7-H···O3 2.04 Å | 3.25 |
| 3 | O1-N2-C4-F5 42°; C4-C6-N7-O8 -163°; C6-N7-O8-H21 124°; C11-C12-N13-C14 99°; C12-N13-C14-N15 6°; N2 on C4 axial; F5 on C4 equatorial; N7 on C6 equatorial; N13 on C12 axial | 9.75 |
| 4 | O1-N2-C4-F5 160°; C4-C6-N7-O8 -83°; C6-N7-O8-H21 -120°; C11-C12-N13-C14 77°; C12-N13-C14-N15 8°; N2 on C4 equatorial; F5 on C4 axial; N7 on C6 axial; N13 on C12 equatorial | 11.12 |
| 5 | O1-N2-C4-F5 164°; C4-C6-N7-O8 -76°; C6-N7-O8-H21 106°; C11-C12-N13-C14 153°; C12-N13-C14-N15 -19°; N2 on C4 axial; F5 on C4 equatorial; N7 on C6 equatorial; N13 on C12 axial | 12.22 |

O=[N+]([O-])[C@@]1(F)[C@@H](NO)CNC[C@H]1Nc1ncn[nH]1

| conformer | shape | relative energy (kJ/mol) |
| --- | --- | --- |
| 1 | O1-N2-C4-F5 63°; C4-C6-N7-O8 -174°; C6-N7-O8-H21 -132°; C11-C12-N13-C14 -73°; C12-N13-C14-N15 126°; N2 on C4 equatorial; F5 on C4 axial; N7 on C6 axial; N13 on C12 axial; hydrogen bond N7-H···O3 2.12 Å | 0.00 |
| 2 | O1-N2-C4-F5 -11°; C4-C6-N7-O8 -164°; C6-N7-O8-H21 -128°; C11-C12-N13-C14 -130°; C12-N13-C14-N15 139°; N2 on C4 axial; F5 on C4 equatorial; N7 on C6 equatorial; N13 on C12 equatorial | 2.27 |
| 3 | O1-N2-C4-F5 -18°; C4-C6-N7-O8 -164°; C6-N7-O8-H21 -129°; C11-C12-N13-C14 -129°; C12-N13-C14-N15 8°; N2 on C4 axial; F5 on C4 equatorial; N7 on C6 equatorial; N13 on C12 equatorial | 4.95 |
| 4 | O1-N2-C4-F5 -168°; C4-C6-N7-O8 71°; C6-N7-O8-H21 130°; C11-C12-N13-C14 -149°; C12-N13-C14-N15 16°; N2 on C4 equatorial; F5 on C4 axial; N7 on C6 axial; N13 on C12 axial; hydrogen bond N7-H···O1 2.05 Å; hydrogen bond N13-H···O8 1.93 Å | 6.31 |
| 5 | O1-N2-C4-F5 -13°; C4-C6-N7-O8 67°; C6-N7-O8-H21 123°; C11-C12-N13-C14 -142°; C12-N13-C14-N15 20°; N2 on C4 axial; F5 on C4 equatorial; N7 on C6 equatorial; N13 on C12 equatorial | 7.33 |

O=[N+]([O-])[C@@]1(F)[C@H](NO)CNC[C@H]1Nc1ncn[nH]1

| conformer | shape | relative energy (kJ/mol) |
| --- | --- | --- |
| 1 | O1-N2-C4-F5 -130°; C4-C6-N7-O8 -61°; C6-N7-O8-H21 -128°; C11-C12-N13-C14 -91°; C12-N13-C14-N15 -6°; N2 on C4 equatorial; F5 on C4 axial; N7 on C6 equatorial; N13 on C12 axial; hydrogen bond N7-H···O1 2.25 Å | 0.00 |
| 2 | O1-N2-C4-F5 44°; C4-C6-N7-O8 173°; C6-N7-O8-H21 -122°; C11-C12-N13-C14 -120°; C12-N13-C14-N15 136°; N2 on C4 equatorial; F5 on C4 axial; N7 on C6 equatorial; N13 on C12 axial; hydrogen bond N18-H···O1 2.15 Å | 4.41 |
| 3 | O1-N2-C4-F5 14°; C4-C6-N7-O8 -56°; C6-N7-O8-H21 -127°; C11-C12-N13-C14 -81°; C12-N13-C14-N15 14°; N2 on C4 equatorial; F5 on C4 axial; N7 on C6 equatorial; N13 on C12 axial; hydrogen bond N13-H···O3 2.05 Å | 4.56 |
| 4 | O1-N2-C4-F5 7°; C4-C6-N7-O8 75°; C6-N7-O8-H21 -123°; C11-C12-N13-C14 -152°; C12-N13-C14-N15 17°; N2 on C4 equatorial; F5 on C4 axial; N7 on C6 equatorial; N13 on C12 axial | 4.89 |
| 5 | O1-N2-C4-F5 49°; C4-C6-N7-O8 -60°; C6-N7-O8-H21 -129°; C11-C12-N13-C14 67°; C12-N13-C14-N15 148°; N2 on C4 equatorial; F5 on C4 axial; N7 on C6 equatorial; N13 on C12 axial; hydrogen bond N7-H···O3 2.27 Å; hydrogen bond N18-H···N10 1.94 Å | 6.55 |

O=[N+]([O-])[C@@]1(F)C[C@@H](NC[C@@H](CO)c2nnsn2)SCS1

| conformer | shape | relative energy (kJ/mol) |
| --- | --- | --- |
| 1 | O1-N2-C4-F5 -30°; C6-C7-N8-C9 -167°; C7-N8-C9-C10 103°; N8-C9-C10-C11 -85°; C9-C10-C11-O12 60°; N2 on C4 equatorial; F5 on C4 axial; N8 on C7 equatorial; hydrogen bond O12-H···N14 2.12 Å | 0.00 |
| 2 | O1-N2-C4-F5 -16°; C6-C7-N8-C9 -170°; C7-N8-C9-C10 178°; N8-C9-C10-C11 -173°; C9-C10-C11-O12 -180°; N2 on C4 equatorial; F5 on C4 axial; N8 on C7 equatorial | 3.67 |
| 3 | O1-N2-C4-F5 6°; C6-C7-N8-C9 -76°; C7-N8-C9-C10 -172°; N8-C9-C10-C11 -74°; C9-C10-C11-O12 60°; hydrogen bond N8-H···O12 2.19 Å; hydrogen bond O12-H···N17 2.21 Å | 5.20 |
| 4 | O1-N2-C4-F5 -14°; C6-C7-N8-C9 49°; C7-N8-C9-C10 171°; N8-C9-C10-C11 -44°; C9-C10-C11-O12 -48°; N2 on C4 equatorial; F5 on C4 axial; N8 on C7 equatorial; hydrogen bond N8-H···N14 2.29 Å | 5.64 |
| 5 | O1-N2-C4-F5 8°; C6-C7-N8-C9 66°; C7-N8-C9-C10 -158°; N8-C9-C10-C11 -67°; C9-C10-C11-O12 -170°; hydrogen bond O12-H···N17 2.21 Å | 8.23 |